**Deprotonation enthalpies of C#CCC(C)(C)C(=O)O (calculated, isolated molecules, 298.15 K, ±2 kJ/mol)**

| ion formed | atom | deprotonation enthalpy (kJ/mol) |
| --- | --- | --- |
| C#CCC(C)(C)C(=O)[O-] | O | 1422 |
| [C-]#CCC(C)(C)C(=O)O | C | 1568 |